## Calculated isomers of C9H16O3 (isolated molecules, 298.15 K, machine-learned potential, ±0.5 kcal/mol)

isomer: enthalpy above the lowest of these (kcal/mol)
COC(=O)CCCCCC(C)=O: 2.4
CC(=O)CCCCCOC(C)=O: 0.0